## Computed conformers of O=C(Nc1cc2n[nH]nc2nn1)N[C@@]12CCO[C@H]1CCCN2 (isolated molecules, atoms numbered as in the SMILES, hydrogens last, ±0.1 kcal/mol)

{"conformer": "1", "shape": "O1-C2-N3-C4 1°; C2-N3-C4-C5 3°; O1-C2-N13-C14 -152°; C2-N13-C14-C15 63°; N13 on C14 axial; C15 on C14 equatorial; O17 on C18 equatorial; hydrogen bond N3-H···N22 1.97 Å", "relative_energy_kcal_per_mol": 0.00}
{"conformer": "2", "shape": "O1-C2-N3-C4 3°; C2-N3-C4-C5 -7°; O1-C2-N13-C14 11°; C2-N13-C14-C15 71°; N13 on C14 axial; C15 on C14 equatorial; O17 on C18 equatorial; hydrogen bond N22-H···O1 2.29 Å", "relative_energy_kcal_per_mol": 0.04}
{"conformer": "3", "shape": "O1-C2-N3-C4 0°; C2-N3-C4-C5 -2°; O1-C2-N13-C14 12°; C2-N13-C14-C15 70°; N13 on C14 axial; C15 on C14 equatorial; O17 on C18 equatorial", "relative_energy_kcal_per_mol": 0.05}
{"conformer": "4", "shape": "O1-C2-N3-C4 -180°; C2-N3-C4-C5 39°; O1-C2-N13-C14 5°; C2-N13-C14-C15 74°; N13 on C14 axial; C15 on C14 equatorial; O17 on C18 equatorial; hydrogen bond N22-H···O1 2.29 Å", "relative_energy_kcal_per_mol": 3.87}